Computed enthalpies of homolysis of C[Si](C)(C)NC(N)=S (gas phase, 298.15 K, ±0.5 kcal/mol):

bond  radicals formed               enthalpy of homolysis (kcal/mol)
N-Si  C[Si](C)C + [NH]C(N)=S        103.1
C-H   [CH2][Si](C)(C)NC(N)=S + [H]  101.8
C-N   C[Si](C)(C)[NH] + N[C]=S      101.1
N-H   C[Si](C)(C)NC([NH])=S + [H]   96.0
N-H   C[Si](C)(C)[N]C(N)=S + [H]    95.9
C-N   C[Si](C)(C)N[C]=S + [NH2]     93.4
C-Si  [CH3] + C[Si](C)NC(N)=S       93.3